Reaction enthalpies from bond strengths (computed, isolated molecules, 298.15 K, bond dissociation enthalpies in kcal/mol, machine-learned potential, ±0.5 kcal/mol):

C#CCC#CCc1ccccc1 + CCl → C + C#CC(Cl)C#CCc1ccccc1: ΔH 0.6 kcal/mol
  broken: H-C in C#CCC#CCc1ccccc1 80.3, C-Cl in CCl 83.6
  formed: H-C in C 104.7, C-Cl in C#CC(Cl)C#CCc1ccccc1 58.6

C#CCC(C)(C)C + BrBr → CC(C)(C)Br + C#CCBr: ΔH -4.6 kcal/mol
  broken: C-C in C#CCC(C)(C)C 77.0, Br-Br in BrBr 46.0
  formed: C-Br in CC(C)(C)Br 71.1, C-Br in C#CCBr 56.5

C#CCC=O + CCl → C + C#CC(Cl)C=O: ΔH 0.1 kcal/mol
  broken: H-C in C#CCC=O 83.1, C-Cl in CCl 83.6
  formed: H-C in C 104.7, C-Cl in C#CC(Cl)C=O 61.9